**Proton affinities (calculated, isolated molecules, 298.15 K, ±0.5 kcal/mol)**

Nc1ccncc1O:

{"ion_formed": "Nc1cc[nH+]cc1O", "atom": "N", "proton_affinity_kcal_per_mol": 234.3}
{"ion_formed": "[NH3+]c1ccncc1O", "atom": "N", "proton_affinity_kcal_per_mol": 204.2}

NN1CCOC(O)C1:

{"ion_formed": "N[NH+]1CCOC(O)C1", "atom": "N", "proton_affinity_kcal_per_mol": 223.0}
{"ion_formed": "[NH3+]N1CCOC(O)C1", "atom": "N", "proton_affinity_kcal_per_mol": 211.7}
{"ion_formed": "NN1CC[OH+]C(O)C1", "atom": "O", "proton_affinity_kcal_per_mol": 198.9}